Computed reaction enthalpies from bond strengths (gas phase, 298.15 K, bond dissociation enthalpies in kJ/mol, ±2 kJ/mol):

Nc1ccc(F)[nH]1 + O (water) -> Oc1ccc(F)[nH]1 + N (ammonia); broken C-N in Nc1ccc(F)[nH]1 455.7, O-H in O (water) 496.4; formed C-O in Oc1ccc(F)[nH]1 481.7, N-H in N (ammonia) 448.6; ΔH 952.1 - 930.3 = 21.8 kJ/mol

O=C(O)c1ccc(C(=O)O)[nH]1 + CCl (chloromethane) -> C (methane) + O=C(O)c1cc(Cl)c(C(=O)O)[nH]1; broken H-C in O=C(O)c1ccc(C(=O)O)[nH]1 504.5, C-Cl in CCl (chloromethane) 349.7; formed H-C in C (methane) 438.0, C-Cl in O=C(O)c1cc(Cl)c(C(=O)O)[nH]1 418.7; ΔH 854.2 - 856.7 = -2.5 kJ/mol